Geometry, computed (isolated molecules, Å, at the energy minimum)

O=C(O)CC[SiH2]CF, C4H9FO2Si

17
O=C(O)CC[SiH2]CF C4H9FO2Si
H -2.21 -2.07 -0.16
C 0.22 0.98 1.09
H -1.52 0.04 1.95
C 0.66 1.57 -0.22
H -1.80 0.75 0.38
H 0.09 1.83 1.77
H -0.23 -2.43 1.17
H 0.28 -2.49 -1.80
F 1.47 -1.07 -1.00
C -1.08 0.18 0.96
O -0.01 1.61 -1.23
H 1.04 0.39 1.49
H -0.20 -0.81 -2.11
H 2.09 2.45 -1.02
C 0.18 -1.50 -1.35
O 1.89 2.09 -0.14
Si -0.89 -1.52 0.20

Rotational constants (GHz): 2.352, 1.295, 1.022

CS[C@@H]1CCC[C@@H](OC(=O)c2ncon2)SC1, C10H14N2O3S2

31
CS[C@@H]1CCC[C@@H](OC(=O)c2ncon2)SC1 C10H14N2O3S2
C -0.74 0.33 -0.12
H -1.46 1.74 1.28
O -4.58 1.46 -3.82
H 2.05 1.89 0.40
H -1.07 -0.54 0.45
C -3.57 0.23 -2.44
S 0.67 -0.19 -1.13
C 2.56 -0.11 0.95
C -5.15 0.26 -3.76
N -4.58 -0.56 -2.93
H 0.87 -1.47 0.87
O -1.78 0.71 -1.04
H -0.25 2.38 0.17
C -0.50 1.52 0.78
C 3.83 -2.41 1.89
H 3.47 0.03 0.35
H 4.29 -2.90 2.75
C 0.58 1.30 1.84
N -3.52 1.44 -2.93
H 4.61 -2.18 1.17
C 1.60 -1.02 0.19
H 2.69 1.72 2.02
H 2.14 -1.83 -0.29
H 3.10 -3.08 1.45
H -6.00 0.08 -4.39
C -2.60 -0.27 -1.43
S 3.07 -0.90 2.51
H 0.50 2.13 2.55
H 0.37 0.40 2.42
O -2.59 -1.40 -1.03
C 2.01 1.27 1.29

Rotational constants (GHz): 1.203, 0.149, 0.142

CS[C@@H]1CCC[C@H](OC(=O)c2ncon2)SC1, C10H14N2O3S2

31
CS[C@@H]1CCC[C@H](OC(=O)c2ncon2)SC1 C10H14N2O3S2
C 3.18 -3.35 0.00
H 3.30 -3.12 1.06
H 0.24 -0.37 -1.32
H 3.03 -4.42 -0.11
O -1.21 1.29 -0.44
C 2.11 -0.36 1.00
H 2.71 0.55 1.10
C 0.29 1.38 1.45
H 1.08 2.00 1.88
H 1.57 -0.20 -2.44
C -5.44 0.54 -1.11
C 2.18 -0.81 -0.46
S 1.27 1.76 -1.18
H 4.07 -3.06 -0.55
N -3.35 0.03 -1.42
H -0.03 -0.73 1.02
C 1.27 -0.03 -1.41
H -6.51 0.41 -1.22
C -2.36 1.85 -0.10
C -0.01 1.93 0.07
H -0.61 1.54 2.05
H 2.60 -1.12 1.61
C 0.70 -0.09 1.53
H 3.22 -0.71 -0.81
H -0.20 3.00 0.14
S 1.72 -2.55 -0.68
H 0.66 -0.38 2.58
N -4.82 1.45 -0.45
C -3.51 1.09 -0.67
O -4.65 -0.35 -1.71
O -2.50 2.83 0.58

Rotational constants (GHz): 0.628, 0.211, 0.181

CC(=O)[C@@H]1NC(=O)[C@@H]1F, C5H6FNO2

15
CC(=O)[C@@H]1NC(=O)[C@@H]1F C5H6FNO2
C -0.08 1.82 -1.20
O -0.13 1.70 1.19
H 0.34 -2.08 -0.98
C 0.52 -1.71 1.22
N -0.64 -0.99 1.39
H 0.13 2.87 -1.05
O 1.20 -2.37 1.95
H -1.50 -0.48 -0.52
C -0.24 1.14 0.13
F 1.73 -0.67 -0.65
C 0.58 -1.29 -0.27
H 0.73 1.35 -1.75
H -0.99 1.70 -1.79
H -1.04 -0.64 2.24
C -0.60 -0.34 0.09

Rotational constants (GHz): 2.849, 1.322, 1.079

CC(=O)[C@@H]1NC(=O)[C@H]1F, C5H6FNO2

15
CC(=O)[C@@H]1NC(=O)[C@H]1F C5H6FNO2
C -0.12 0.09 -0.59
C 1.14 0.32 0.21
N -0.90 1.28 -0.88
C 1.95 -0.91 0.52
H -0.59 2.20 -1.15
H -1.17 -0.49 1.30
O -3.10 1.39 -0.03
C -2.03 0.89 -0.22
H 1.31 -1.75 0.78
H 2.66 -0.70 1.32
O 1.46 1.43 0.57
F -1.89 -1.59 -0.22
C -1.33 -0.42 0.22
H 2.51 -1.20 -0.38
H 0.09 -0.54 -1.46

Rotational constants (GHz): 2.721, 1.236, 0.931

CCC[C@@H](O)C1CC1, C7H14O

22
CCC[C@@H](O)C1CC1 C7H14O
H -0.33 1.17 2.12
H 0.15 -3.39 -1.96
C -0.58 1.67 1.19
H 0.05 -0.89 -2.13
C 0.21 -1.32 -1.14
H -0.34 3.64 0.31
H 2.24 -2.01 -1.70
H -0.13 -3.28 -0.16
H 1.10 0.91 0.09
H -2.13 -1.45 -0.36
C 1.52 -1.99 -0.90
H 1.94 -1.91 0.09
H -0.17 -1.04 0.92
C -0.44 -0.55 -0.02
C 0.27 -2.82 -1.05
H -0.26 1.37 -0.92
C -0.08 3.11 1.23
H -0.52 3.66 2.06
H -1.67 1.65 1.11
O -1.86 -0.55 -0.16
C 0.01 0.89 0.03
H 1.00 3.14 1.34

Rotational constants (GHz): 4.312, 0.983, 0.854